Computed reaction energies (gas phase, 298.15 K, ±0.7 kcal/mol):

reaction	type	heat of reaction (kcal/mol)	ΔG (kcal/mol)	log10 K
O=[N+]([O-])c1ccc(C2CC2)[nH]1 + ClCl -> O=[N+]([O-])c1ccc(C2(Cl)CC2)[nH]1 + Cl	chlorination of a saturated carbon	-28.0	-27.1	19.9
O=[N+]([O-])c1ccc(C2CC2)[nH]1 + ClCl -> O=[N+]([O-])c1[nH]c(C2CC2)cc1Cl + Cl	chlorination of the aromatic ring	-24.0	-23.5	17.2
O=[N+]([O-])c1ccc(C2CC2)[nH]1 + ClCl -> O=[N+]([O-])c1ccc(C2CC2Cl)[nH]1 + Cl	chlorination of a saturated carbon	-27.5	-27.0	19.8
O=[N+]([O-])c1ccc(C2CC2)[nH]1 + ClCl -> O=[N+]([O-])c1cc(Cl)c(C2CC2)[nH]1 + Cl	chlorination of the aromatic ring	-26.5	-26.1	19.1
O=[N+]([O-])c1ccc(C2CC2)[nH]1 + O[N+](=O)[O-] -> O=[N+]([O-])c1cc(C2CC2)[nH]c1[N+](=O)[O-] + O	nitration of the aromatic ring with nitric acid	-19.5	-18.3	13.4
O=[N+]([O-])c1ccc(C2CC2)[nH]1 + O[N+](=O)[O-] -> O=[N+]([O-])c1cc([N+](=O)[O-])c(C2CC2)[nH]1 + O	nitration of the aromatic ring with nitric acid	-27.9	-26.4	19.3
O=[N+]([O-])c1ccc(C2CC2)[nH]1 + [H][H] -> CC(C)c1ccc([N+](=O)[O-])[nH]1	opening of the three-membered ring with hydrogen	-37.2	-29.3	21.5
O=[N+]([O-])c1ccc(C2CC2)[nH]1 + [H][H] -> CCCc1ccc([N+](=O)[O-])[nH]1	opening of the three-membered ring with hydrogen	-36.2	-28.4	20.8